Computed isomers of C5H9FOS (isolated molecules, 298.15 K, ±0.8 kJ/mol)

isomer: ΔH relative to the lowest isomer listed (kJ/mol)
C[S@](=O)[C@H]1CC[C@H]1F: 21
C[S@](=O)[C@@H]1CC[C@@H]1F: 16
C[S@](=O)[C@H]1CC[C@@H]1F: 2
C[S@](=O)[C@@H]1CC[C@H]1F: 0